Computed geometry (gas phase, Å, at the energy minimum)

27
C10H14O3
O 2.4313 -1.1894 0.9811
C 0.7866 -1.1600 2.7046
C 1.0888 0.9445 -1.2093
C 1.5713 -0.5749 1.5665
C -0.2107 1.0547 0.8209
H 1.1836 -0.1257 -1.3921
H -3.4017 -1.3990 -1.7463
C -1.4792 0.5199 -1.2924
C 2.0133 1.3405 -0.0500
O -0.6627 -1.4305 -0.1979
H 1.4550 1.4781 2.0884
H -0.4895 2.3451 -0.8062
C -1.4348 -0.9657 -1.0094
C 1.2604 0.8825 1.1945
H -2.4182 0.8877 -0.8681
H 1.1978 -2.1303 2.9643
H -2.0926 -1.8600 -2.8218
C -0.3098 1.2710 -0.6861
H -2.4065 -2.8332 -1.3687
H 2.1404 2.4239 -0.0262
C -2.4001 -1.8271 -1.7755
H 0.8053 -0.4920 3.5650
H 2.9910 0.8724 -0.1207
H -1.5436 0.6811 -2.3707
H 1.3221 1.4743 -2.1311
O -1.1434 1.0757 1.5862
H -0.2538 -1.2639 2.4010

Structure: CC(=O)C[C@@H]1CC[C@H](C(C)=O)C1=O

24
C9H12O3
H 0.4843 1.0831 -2.7658
H 1.9876 0.2008 1.6292
H 1.5299 1.9570 -0.7325
C -0.1781 1.2553 -1.9161
O -1.2813 -0.2834 -4.0808
H 0.9123 0.1279 3.9590
H -0.7543 2.1512 -2.1308
H 1.4800 -1.4477 1.3396
C -1.0530 0.0236 -1.7184
C 0.6267 1.3611 -0.6129
C 0.0965 -0.4685 3.5504
H 1.8082 -0.4237 -0.8171
C 0.9365 -0.0909 -0.2431
C 1.1746 -0.4049 1.2219
C -1.4876 -0.6967 -2.9654
H -0.8294 -0.2405 4.0682
C -0.0590 -0.2024 2.0780
H 0.3547 -1.5170 3.7025
H -2.0035 -1.6550 -2.7969
O -0.4558 -2.0532 -0.5861
H 0.0154 1.8180 0.1638
C -0.2350 -0.8881 -0.8038
O -1.1176 0.1373 1.5940
H -1.9523 0.2568 -1.1370

Structure: CC(=O)C[C@@H]1CC[C@@H](C=O)C1=O

30
C11H16O3
C 1.5776 -1.2263 1.4962
H -1.8695 -0.4020 -0.2573
C 0.2051 -0.2918 -0.3983
C 1.2908 -3.6577 2.2609
O 0.6772 -0.9584 -1.2878
C -1.1366 1.3371 0.7709
H 1.6596 -3.4354 3.2626
H -0.7018 2.2963 0.4934
C -0.2297 0.6274 1.7896
C -0.5435 2.5762 -3.6297
H 2.3843 -1.5295 0.8233
H 0.5602 -4.4588 2.3049
H -1.5007 0.2257 -2.5549
H 1.6212 0.7592 0.7060
H -2.1363 1.5146 1.1640
O 0.6197 2.2223 -1.5850
H -1.5483 2.9832 -3.7382
H -0.7923 -0.1495 2.3061
O -0.4936 -2.3998 1.3128
C 0.8736 -0.0056 0.9374
H 0.1685 1.3142 2.5349
H 2.0476 -1.0109 2.4592
H -0.4276 1.7924 -4.3793
C 0.6680 -2.4258 1.6589
H -2.3884 1.5354 -1.8111
H 2.1476 -3.9677 1.6627
C -1.4287 1.0122 -1.7992
C -0.3538 1.9726 -2.2631
H 0.1982 3.3501 -3.7992
C -1.1484 0.4004 -0.4407

Structure: CC(=O)C[C@@H]1CC[C@@H](CC(C)=O)C1=O